Computed bond strengths (gas phase, 298.15 K, from a machine-learned potential, ±0.02 eV)

CC(C)C=C=O

bond	radicals formed	bond dissociation enthalpy (eV)
C-H	[CH2]C(C)C=C=O + [H]	4.435
C-H	CC(C)[C]=C=O + [H]	4.400
C-C	C[CH]C + [CH]=C=O	3.936
C-H	C[C](C)C=C=O + [H]	3.797
C-C	[CH3] + C[CH]C=C=O	3.386

CSCC(C)(C)S

bond	radicals formed	bond dissociation enthalpy (eV)
C-H	[CH2]C(C)(S)CSC + [H]	4.378
C-H	[CH2]SCC(C)(C)S + [H]	4.066
C-H	CS[CH]C(C)(C)S + [H]	3.980
S-H	CSCC(C)(C)[S] + [H]	3.825
C-C	CSC[C](C)S + [CH3]	3.530
C-C	[CH2]SC + C[C](C)S	3.281
C-S	[CH3] + CC(C)(S)C[S]	3.157
C-S	C[S] + [CH2]C(C)(C)S	3.125
C-S	CSC[C](C)C + [SH]	3.113

C=CC(=O)CC(=O)OC

bond	radicals formed	bond dissociation enthalpy (eV)
C-H	C=[C]C(=O)CC(=O)OC + [H]	4.839
C-H	[CH]=CC(=O)CC(=O)OC + [H]	4.803
C-O	C=CC(=O)C[C]=O + C[O]	4.359
C-H	[CH2]OC(=O)CC(=O)C=C + [H]	4.325
C-H	C=CC(=O)[CH]C(=O)OC + [H]	4.171
C-C	[CH]=C + COC(=O)C[C]=O	4.169
C-O	C=CC(=O)CC([O])=O + [CH3]	3.850
C-C	[CH2]C(=O)C=C + CO[C]=O	3.750
C-C	C=C[C]=O + [CH2]C(=O)OC	3.389

NCC=CC(=O)CC=O

bond	radicals formed	bond dissociation enthalpy (eV)
C-H	NCC=[C]C(=O)CC=O + [H]	4.858
C-H	NC[C]=CC(=O)CC=O + [H]	4.673
N-H	[NH]CC=CC(=O)CC=O + [H]	4.372
C-C	[CH]=CCN + O=[C]CC=O	4.257
C-C	[CH2]N + [CH]=CC(=O)CC=O	4.115
C-H	NCC=CC(=O)C[C]=O + [H]	3.909
C-H	NCC=CC(=O)[CH]C=O + [H]	3.886
C-C	[CH2]C(=O)C=CCN + [CH]=O	3.317
C-C	NCC=C[C]=O + [CH2]C=O	3.261
C-H	N[CH]C=CC(=O)CC=O + [H]	3.119
C-N	[NH2] + [CH2]C=CC(=O)CC=O	2.979